**Calculated bond lengths and angles (gas phase, atoms numbered as in the SMILES, hydrogens last)**

O=[N+]([O-])C/C(Cc1ccccc1)=N/O

bond: length (Å)
- O1=N2: 1.218
- N2-O3: 1.224
- N2-C4: 1.500
- C4-C5: 1.500
- C5-C6: 1.502
- C6-C7: 1.511
- C7:C8: 1.393
- C8:C9: 1.392
- C9:C10: 1.389
- C10:C11: 1.392
- C11:C12: 1.389
- C5=N13: 1.279
- N13-O14: 1.397
- C12:C7: 1.396

angle: value (degrees)
- O1-N2-O3: 125.5
- O1-N2-C4: 117.5
- O3-N2-C4: 117.0
- N2-C4-C5: 109.8
- C4-C5-C6: 119.5
- C4-C5-N13: 113.6
- C6-C5-N13: 126.7
- C5-C6-C7: 110.1
- C6-C7-C8: 120.9
- C6-C7-C12: 119.9
- C8-C7-C12: 119.2
- C7-C8-C9: 120.4
- C8-C9-C10: 120.1
- C9-C10-C11: 119.7

O=[N+]([O-])C/C(Cc1ccccc1)=N\O

bond: length (Å)
- O1=N2: 1.221
- N2-O3: 1.220
- N2-C4: 1.497
- C4-C5: 1.500
- C5-C6: 1.501
- C6-C7: 1.511
- C7:C8: 1.396
- C8:C9: 1.389
- C9:C10: 1.392
- C10:C11: 1.389
- C11:C12: 1.392
- C5=N13: 1.277
- N13-O14: 1.401
- C12:C7: 1.392

angle: value (degrees)
- O1-N2-O3: 125.5
- O1-N2-C4: 116.8
- O3-N2-C4: 117.7
- N2-C4-C5: 110.3
- C4-C5-C6: 119.2
- C4-C5-N13: 123.5
- C6-C5-N13: 117.1
- C5-C6-C7: 110.7
- C6-C7-C8: 119.8
- C6-C7-C12: 121.1
- C8-C7-C12: 119.1
- C7-C8-C9: 120.5
- C8-C9-C10: 120.1
- C9-C10-C11: 119.8